Distorted molecules: computed positions (Å) and forces (eV/Å, ±0.009); atoms in the order of the SMILES, hydrogens last

Cc1ccc(N(CO)C(=O)O)cc1

Energy above the relaxed shape: 9.081 eV

atom x y z Fx Fy Fz
C1 -1.228 -2.874 -2.283 0.013 -1.990 -4.315
C2 -0.707 -1.894 -1.407 -7.517 3.385 -1.462
C3 0.381 -1.796 -0.793 5.487 1.154 3.178
C4 0.671 -0.628 0.040 20.112 -21.225 -5.954
C5 -0.001 0.198 0.349 -17.321 19.814 4.145
N6 0.372 1.306 1.111 2.794 -2.725 3.845
C7 1.138 1.010 2.324 -5.469 -2.472 4.088
O8 2.439 1.092 2.485 -6.305 -22.366 4.449
C9 0.461 2.548 0.776 2.241 3.982 3.457
O10 0.982 3.462 1.502 -1.103 -2.161 -1.794
O11 -0.044 2.758 -0.355 -1.229 6.824 -4.397
C12 -1.346 0.352 -0.259 3.138 -8.266 -3.312
C13 -1.632 -0.776 -1.220 -0.454 3.952 3.614
H14 -1.909 -3.588 -1.893 -0.621 -0.508 0.924
H15 -0.410 -3.464 -2.723 -0.184 -0.026 0.079
H16 -1.791 -2.459 -3.196 0.919 -0.199 1.414
H17 1.121 -2.544 -0.947 0.754 -0.333 0.230
H18 1.916 -0.728 0.391 -3.766 0.703 -0.673
H19 0.707 1.586 3.155 -0.443 0.598 -0.639
H20 0.740 -0.050 2.710 1.350 1.814 -1.433
H21 2.736 1.751 2.306 9.648 22.243 -5.804
H22 0.063 3.911 -0.432 -0.444 -4.895 0.205
H23 -1.883 1.180 -0.182 -2.435 3.131 0.488
H24 -2.667 -0.725 -1.601 0.833 -0.432 -0.337

O=C[C@@H](/C=C\c1cccs1)c1cccs1

Energy above the relaxed shape: 9.512 eV

atom x y z Fx Fy Fz
O1 0.697 2.414 -0.717 5.462 7.710 4.701
C2 0.157 1.572 -1.190 -6.108 -7.070 -5.401
C3 -0.009 0.103 -0.555 -0.203 1.310 -5.649
C4 -1.489 -0.058 -0.391 0.716 1.133 3.417
C5 -1.966 0.243 0.853 6.168 -0.320 -1.387
C6 -0.991 0.436 2.021 -16.802 -10.288 -4.028
C7 -0.176 1.135 2.420 17.135 15.072 -0.614
C8 0.320 1.326 3.732 1.515 1.505 -3.354
C9 -0.465 0.745 4.514 -5.492 -4.409 4.628
S10 -1.866 0.000 3.591 1.289 -0.703 1.174
C11 0.348 -0.756 -1.858 2.570 -1.283 0.317
C12 1.528 -0.728 -2.860 -4.461 10.095 9.318
C13 1.570 -1.853 -3.442 12.432 5.370 -9.074
C14 0.894 -2.772 -3.213 -12.165 -14.992 4.365
S15 -0.444 -2.365 -1.805 3.356 0.938 -2.908
H16 -0.402 1.805 -2.253 0.732 -1.207 1.764
H17 0.650 0.097 0.304 -0.133 -0.658 0.011
H18 -2.147 -0.341 -1.176 -0.167 -0.045 -0.617
H19 -2.909 0.023 1.032 -4.350 -0.482 1.338
H20 0.406 1.960 1.515 -1.421 -2.490 2.533
H21 1.104 1.906 4.059 1.838 1.040 0.087
H22 -0.351 0.535 5.596 -0.423 0.393 -0.829
H23 2.113 0.263 -2.687 -0.579 -2.309 -1.274
H24 2.393 -1.973 -4.235 -1.130 -0.053 0.908
H25 0.800 -3.818 -3.638 0.218 1.746 0.576

N/C=C/[C@@H]1C[C@@H]1c1ccccc1

Energy above the relaxed shape: 0.445 eV

atom x y z Fx Fy Fz
N1 -0.504 2.771 -2.642 0.991 -0.120 -1.823
C2 -0.030 1.464 -2.604 -0.685 -0.067 0.957
C3 -0.347 0.537 -1.697 -1.044 1.356 1.110
C4 0.045 -0.847 -1.721 0.811 -0.842 -0.786
C5 -0.849 -1.950 -1.219 0.538 1.153 0.492
C6 0.402 -1.585 -0.448 -0.496 -0.511 -0.990
C7 0.291 -0.897 0.824 1.213 1.382 2.430
C8 -0.710 -1.106 1.777 -0.252 -0.939 -2.860
C9 -0.760 -0.414 2.939 -2.014 -0.490 2.753
C10 0.222 0.443 3.321 1.493 1.513 0.849
C11 1.304 0.671 2.441 -0.519 0.487 0.952
C12 1.312 0.023 1.239 0.917 -0.784 -2.443
H13 0.163 3.428 -3.028 -0.224 -0.185 0.081
H14 -0.875 3.111 -1.815 -0.796 0.572 1.770
H15 0.567 1.210 -3.422 0.869 -0.393 -1.236
H16 -0.954 0.861 -0.827 0.283 -0.191 -0.540
H17 0.655 -1.099 -2.587 -0.043 -0.076 0.180
H18 -0.831 -2.857 -1.750 -0.242 -0.912 -0.492
H19 -1.778 -1.599 -0.814 -0.320 -0.190 0.109
H20 1.217 -2.284 -0.575 0.091 0.038 0.218
H21 -1.504 -1.777 1.470 -0.065 -0.060 0.377
H22 -1.596 -0.630 3.666 0.950 0.332 -0.973
H23 0.195 0.961 4.308 -0.057 -0.507 -0.992
H24 2.087 1.392 2.695 -0.266 -0.394 -0.062
H25 2.169 0.200 0.518 -1.131 -0.169 0.921

CC(C)(C)[C@@H]1C(=O)N[C@H]1[SiH3]

Energy above the relaxed shape: 0.293 eV

atom x y z Fx Fy Fz
C1 -1.528 1.076 0.877 0.827 -0.557 -1.729
C2 -0.965 -0.312 0.491 0.107 0.168 1.542
C3 -1.148 -1.252 1.717 -1.112 0.630 -0.584
C4 -1.668 -0.864 -0.708 -1.394 0.052 -1.139
C5 0.522 -0.254 0.221 1.010 0.316 -0.258
C6 1.422 0.591 1.185 -0.512 -0.174 -0.270
O7 1.667 0.583 2.360 0.127 -0.081 0.253
N8 1.814 1.412 0.167 0.231 0.564 0.052
C9 1.036 0.752 -0.885 1.829 -1.990 0.392
Si10 2.122 -0.067 -2.209 -0.561 1.395 -0.712
H11 -1.361 1.794 0.055 -0.273 -0.210 0.287
H12 -1.033 1.452 1.731 0.472 0.372 1.034
H13 -2.568 0.976 1.071 -0.905 0.089 0.134
H14 -2.232 -1.319 1.978 0.820 0.114 -0.058
H15 -0.817 -2.238 1.459 0.238 -0.644 -0.073
H16 -0.569 -0.890 2.556 0.011 0.068 0.235
H17 -2.775 -0.950 -0.485 1.122 0.058 -0.346
H18 -1.304 -1.871 -0.991 -0.114 0.523 0.118
H19 -1.558 -0.170 -1.595 -0.133 -0.804 0.835
H20 0.933 -1.276 0.090 -0.212 0.478 0.095
H21 2.484 2.181 0.143 -0.415 -0.450 0.053
H22 0.278 1.316 -1.310 -1.460 1.308 -0.638
H23 1.255 -0.787 -3.150 -0.076 -0.165 -0.092
H24 2.860 0.998 -2.998 -0.259 -0.431 0.364
H25 3.069 -0.945 -1.607 0.630 -0.633 0.503

C=C(C)C=C=CCP(C)C

Energy above the relaxed shape: 6.885 eV

atom x y z Fx Fy Fz
C1 1.448 1.357 3.825 1.676 -6.422 -7.276
C2 0.858 0.658 2.675 1.797 0.387 3.831
C3 1.783 -0.456 1.919 5.138 20.959 -1.034
C4 -0.643 0.834 2.373 9.300 -7.132 -5.621
C5 -1.032 0.140 1.349 -3.557 -1.754 -4.020
C6 -1.721 -0.498 0.297 2.920 2.564 4.904
C7 -1.787 0.040 -1.045 -0.655 -3.166 -1.749
P8 -0.901 -1.296 -2.315 -0.114 2.360 1.847
C9 -1.062 -0.210 -3.752 0.881 -1.350 -0.992
C10 0.859 -0.786 -1.971 -4.854 -12.140 2.506
H11 0.869 1.926 4.327 -3.567 4.084 3.531
H12 2.465 1.110 4.117 -0.277 0.282 -0.035
H13 1.801 0.127 0.801 0.264 -2.079 2.639
H14 1.422 -1.214 1.855 -7.218 -15.992 -1.165
H15 2.751 -0.292 2.353 0.360 -0.656 0.051
H16 -1.117 1.409 2.879 -5.915 6.855 5.967
H17 -2.129 -1.405 0.663 -0.597 -0.998 -0.491
H18 -2.849 0.020 -1.363 0.589 0.459 -0.093
H19 -1.289 0.963 -1.132 0.321 1.147 -0.281
H20 -0.721 0.772 -3.665 0.845 1.630 0.769
H21 -0.502 -0.612 -4.611 -0.485 -0.143 0.152
H22 -2.077 -0.114 -3.962 -1.815 -0.138 -0.837
H23 1.284 -1.482 -2.540 2.807 -1.451 -3.352
H24 1.165 -1.229 -1.020 -0.449 -0.064 0.488
H25 1.015 0.072 -1.850 2.605 12.757 0.262

CC(=O)Oc1cccc(/C=C\c2ccncc2)c1

Energy above the relaxed shape: 7.408 eV

atom x y z Fx Fy Fz
C1 1.273 -0.513 3.803 1.323 -0.735 2.372
C2 0.802 -1.026 2.436 6.838 2.979 1.554
O3 1.662 -1.076 1.566 -2.008 -0.886 -0.222
O4 -0.451 -1.155 2.423 -3.718 -0.760 -0.357
C5 -1.009 -1.450 1.209 -1.651 -7.296 0.805
C6 -1.509 -2.845 0.916 1.273 7.947 -3.654
C7 -2.018 -3.040 -0.360 0.982 -3.629 5.983
C8 -2.214 -2.128 -1.193 -0.163 10.061 -8.874
C9 -1.665 -0.746 -1.096 0.455 -3.801 4.511
C10 -1.715 0.276 -2.085 -2.420 -0.006 -2.728
C11 -0.935 1.318 -2.441 0.314 1.239 1.497
C12 0.295 1.814 -1.650 -0.593 -12.501 -2.670
C13 0.598 3.005 -1.483 -1.083 11.305 -2.106
C14 1.803 3.430 -1.053 2.413 0.537 3.722
N15 2.612 2.510 -0.521 2.958 10.732 1.364
C16 2.443 1.356 -0.713 2.656 -13.978 0.127
C17 1.440 0.734 -1.322 -6.280 3.427 -1.783
C18 -1.090 -0.610 0.238 0.295 9.318 -3.994
H19 0.843 -1.193 4.612 0.467 0.925 -0.884
H20 2.435 -0.550 3.936 -2.203 -0.181 -0.702
H21 1.014 0.538 4.109 -0.259 -1.020 -0.852
H22 -1.477 -3.542 1.558 0.376 -4.956 4.702
H23 -2.411 -3.939 -0.609 -0.909 -2.971 -0.351
H24 -2.646 -2.177 -2.240 0.138 -1.042 1.435
H25 -2.641 0.161 -2.799 1.774 0.016 1.326
H26 -1.377 1.971 -3.237 0.876 -0.528 0.763
H27 -0.007 3.934 -1.941 0.555 -2.351 1.140
H28 2.099 4.452 -0.714 -0.677 -0.694 -1.088
H29 3.235 0.409 -0.369 -1.308 3.070 -0.353
H30 1.246 -0.302 -1.502 0.256 -0.256 0.077
H31 -0.765 0.646 0.518 -0.679 -3.966 -0.761